Calculated positions (Å), a relaxed molecule. Atoms in no particular order

Positions:
H1 -1.230 -1.154 0.473
Br2 -3.282 0.172 2.084
C3 0.559 0.049 0.528
O4 -0.252 -1.264 -3.526
C5 1.142 1.190 1.091
H6 0.218 -0.452 -3.722
C7 -0.770 -0.250 0.842
C8 0.407 2.031 1.914
H9 -1.504 2.390 2.854
H10 -0.962 -0.514 -1.721
C11 -1.490 0.600 1.670
C12 1.365 -0.816 -0.346
H13 0.868 2.914 2.332
H14 1.670 -2.064 -1.988
H15 2.404 -0.930 -0.055
C16 -0.387 -1.355 -2.112
C17 0.955 -1.447 -1.455
H18 2.175 1.418 0.869
C19 -0.923 1.746 2.210
H20 -0.965 -2.263 -1.940

Bonds of each atom but hydrogen, with their lengths:
Br2: C11 1.888
C3: C5 1.400, C7 1.398, C12 1.470
O4: H6 0.958, C16 1.423
C5: C3 1.400, C8 1.387, H18 1.081
C7: H1 1.079, C3 1.398, C11 1.388
C8: C5 1.387, H13 1.080, C19 1.392
C11: Br2 1.888, C7 1.388, C19 1.388
C12: C3 1.470, H15 1.085, C17 1.340
C16: O4 1.423, H10 1.091, C17 1.497, H20 1.090
C17: C12 1.340, H14 1.084, C16 1.497
C19: C8 1.392, H9 1.080, C11 1.388

Double bond: C12=C17
Aromatic bonds: C3:C5, C3:C7, C5:C8, C7:C11, C8:C19, C11:C19

SMILES: OC/C=C\c1cccc(Br)c1

Atoms in the order of the SMILES: O4, C16, C17, C12, C3, C5, C8, C19, C11, Br2, C7